# Bond lengths and angles of O=C(Nc1ccco1)N[C@H]1CCN[C@@H]2NCSCC[C@@H]2C1 (computed, gas phase, atoms numbered as in the SMILES, hydrogens last)

bond	length (Å)
O1=C2	1.216
C2-N3	1.400
N3-C4	1.385
C4:C5	1.358
C5:C6	1.432
C6:C7	1.355
C7:O8	1.358
C2-N9	1.354
N9-C10	1.458
C10-C11	1.523
C11-C12	1.527
C12-N13	1.459
N13-C14	1.461
C14-N15	1.462
N15-C16	1.436
C16-S17	1.833
S17-C18	1.809
C18-C19	1.527
C19-C20	1.532
C20-C21	1.532
O8:C4	1.369
C21-C10	1.531
C20-C14	1.529
N3-H22	1.007
C5-H23	1.076
C6-H24	1.075
C7-H25	1.074
N9-H26	1.005
C10-H27	1.090
C11-H28	1.090
C11-H29	1.093
C12-H30	1.099
C12-H31	1.090
N13-H32	1.009
C14-H33	1.102
N15-H34	1.009
C16-H35	1.097
C16-H36	1.088
C18-H37	1.088
C18-H38	1.090
C19-H39	1.094
C19-H40	1.092
C20-H41	1.094
C21-H42	1.092
C21-H43	1.090

angle	value (degrees)
O1-C2-N3	120.5
O1-C2-N9	124.3
N3-C2-N9	115.1
C2-N3-C4	123.5
N3-C4-C5	132.0
N3-C4-O8	117.8
C5-C4-O8	110.2
C4-C5-C6	106.3
C5-C6-C7	106.0
C6-C7-O8	110.9
C7-O8-C4	106.6
C2-N9-C10	121.3
N9-C10-C11	108.6
N9-C10-C21	111.5